Geometry, calculated (isolated molecules, Å, at the energy minimum):

31
C11H15BrN2OS
H -2.662 -0.443 0.029
H 0.926 1.613 -0.943
H 3.011 1.126 -2.214
H 0.710 -0.589 3.120
H -3.012 -0.648 -2.550
N 3.755 0.197 -0.533
C -1.367 -0.747 2.433
H -1.939 3.438 0.603
C -0.719 1.560 0.960
C -0.092 0.059 2.775
C 0.064 0.352 1.261
H 5.587 -0.113 -0.573
H -2.000 -2.001 -0.439
H -2.248 -0.105 2.425
C -0.832 -0.923 0.997
C 1.420 0.669 -0.714
H 1.949 -0.333 0.969
C -1.170 -0.298 -1.487
H -1.652 -0.205 -3.596
C -1.734 -0.967 -0.222
S 0.601 -0.596 -1.804
C -1.372 2.556 0.774
H -0.186 0.927 3.420
H -1.748 -1.827 -2.902
H -1.278 0.781 -1.391
C 2.823 0.708 -1.229
N 1.383 0.466 0.708
Br 0.309 -2.527 1.036
C -1.940 -0.770 -2.713
O 4.981 0.292 -1.197
H -1.568 -1.652 2.997
SMILES: C#C[C@@]12CC[C@@]1(Br)C[C@H](C)S[C@H](/C=N/O)N2